# Reaction thermochemistry, calculated (isolated molecules, 298.15 K, machine-learned potential, ±4 kJ/mol)

{"reaction": "COc1cccc(NCS(C)(=O)=O)c1 + chlorine (ClCl) ⇌ COc1cc(Cl)cc(NCS(C)(=O)=O)c1 + hydrogen chloride (Cl)", "type": "chlorination of the aromatic ring", "reaction_enthalpy_kj_per_mol": -122.3}
{"reaction": "COc1cccc(NCS(C)(=O)=O)c1 + chlorine (ClCl) ⇌ COc1cccc(NC(Cl)S(C)(=O)=O)c1 + hydrogen chloride (Cl)", "type": "chlorination of a saturated carbon", "reaction_enthalpy_kj_per_mol": -112.1}
{"reaction": "COc1cccc(NCS(C)(=O)=O)c1 + nitric acid (O[N+](=O)[O-]) ⇌ COc1cc(NCS(C)(=O)=O)ccc1[N+](=O)[O-] + water (O)", "type": "nitration of the aromatic ring with nitric acid", "reaction_enthalpy_kj_per_mol": -104.4}
{"reaction": "COc1cccc(NCS(C)(=O)=O)c1 + chlorine (ClCl) ⇌ COc1cc(NCS(C)(=O)=O)ccc1Cl + hydrogen chloride (Cl)", "type": "chlorination of the aromatic ring", "reaction_enthalpy_kj_per_mol": -111.7}
{"reaction": "COc1cccc(NCS(C)(=O)=O)c1 + chlorine (ClCl) ⇌ CS(=O)(=O)CNc1cccc(OCCl)c1 + hydrogen chloride (Cl)", "type": "chlorination of a saturated carbon", "reaction_enthalpy_kj_per_mol": -124.0}
{"reaction": "COc1cccc(NCS(C)(=O)=O)c1 + nitric acid (O[N+](=O)[O-]) ⇌ COc1cc(NCS(C)(=O)=O)cc([N+](=O)[O-])c1 + water (O)", "type": "nitration of the aromatic ring with nitric acid", "reaction_enthalpy_kj_per_mol": -126.9}
{"reaction": "COc1cccc(NCS)c1 + chlorine (ClCl) ⇌ COc1cc(Cl)cc(NCS)c1 + hydrogen chloride (Cl)", "type": "chlorination of the aromatic ring", "reaction_enthalpy_kj_per_mol": -123.9}
{"reaction": "COc1cccc(NCS)c1 + nitric acid (O[N+](=O)[O-]) ⇌ COc1cccc(NCS)c1[N+](=O)[O-] + water (O)", "type": "nitration of the aromatic ring with nitric acid", "reaction_enthalpy_kj_per_mol": -102.0}
{"reaction": "COc1cccc(NCS)c1 + chlorine (ClCl) ⇌ COc1cccc(NCS)c1Cl + hydrogen chloride (Cl)", "type": "chlorination of the aromatic ring", "reaction_enthalpy_kj_per_mol": -118.6}
{"reaction": "COc1cccc(NCS)c1 + chlorine (ClCl) ⇌ COc1cccc(NC(S)Cl)c1 + hydrogen chloride (Cl)", "type": "chlorination of a saturated carbon", "reaction_enthalpy_kj_per_mol": -122.3}
{"reaction": "COc1cccc(NCS)c1 + nitric acid (O[N+](=O)[O-]) ⇌ COc1cc(NCS)ccc1[N+](=O)[O-] + water (O)", "type": "nitration of the aromatic ring with nitric acid", "reaction_enthalpy_kj_per_mol": -107.0}
{"reaction": "COc1cccc(NCS)c1 + chlorine (ClCl) ⇌ SCNc1cccc(OCCl)c1 + hydrogen chloride (Cl)", "type": "chlorination of a saturated carbon", "reaction_enthalpy_kj_per_mol": -119.5}
{"reaction": "COc1cccc(NC[N+](=O)[O-])c1 + chlorine (ClCl) ⇌ COc1ccc(Cl)c(NC[N+](=O)[O-])c1 + hydrogen chloride (Cl)", "type": "chlorination of the aromatic ring", "reaction_enthalpy_kj_per_mol": -124.1}
{"reaction": "COc1cccc(NC[N+](=O)[O-])c1 + nitric acid (O[N+](=O)[O-]) ⇌ COc1ccc([N+](=O)[O-])c(NC[N+](=O)[O-])c1 + water (O)", "type": "nitration of the aromatic ring with nitric acid", "reaction_enthalpy_kj_per_mol": -135.0}
{"reaction": "COc1cccc(NC[N+](=O)[O-])c1 + chlorine (ClCl) ⇌ COc1cccc(NC(Cl)[N+](=O)[O-])c1 + hydrogen chloride (Cl)", "type": "chlorination of a saturated carbon", "reaction_enthalpy_kj_per_mol": -105.2}
{"reaction": "COc1cccc(NC[N+](=O)[O-])c1 + chlorine (ClCl) ⇌ O=[N+]([O-])CNc1cccc(OCCl)c1 + hydrogen chloride (Cl)", "type": "chlorination of a saturated carbon", "reaction_enthalpy_kj_per_mol": -124.9}
{"reaction": "COc1cccc(NC[N+](=O)[O-])c1 + chlorine (ClCl) ⇌ COc1cc(NC[N+](=O)[O-])ccc1Cl + hydrogen chloride (Cl)", "type": "chlorination of the aromatic ring", "reaction_enthalpy_kj_per_mol": -113.5}
{"reaction": "COc1cccc(NC[N+](=O)[O-])c1 + nitric acid (O[N+](=O)[O-]) ⇌ COc1cc(NC[N+](=O)[O-])ccc1[N+](=O)[O-] + water (O)", "type": "nitration of the aromatic ring with nitric acid", "reaction_enthalpy_kj_per_mol": -104.8}
{"reaction": "COc1cccc(NC[N+](=O)[O-])c1 + 3 hydrogen ([H][H]) ⇌ COc1cccc(NCN)c1 + 2 water (O)", "type": "reduction of the nitro group with hydrogen", "reaction_enthalpy_kj_per_mol": -434.9}
{"reaction": "COc1cccc(NCc2ccccc2)c1 + chlorine (ClCl) ⇌ ClCOc1cccc(NCc2ccccc2)c1 + hydrogen chloride (Cl)", "type": "chlorination of a saturated carbon", "reaction_enthalpy_kj_per_mol": -130.4}
{"reaction": "COc1cccc(NCc2ccccc2)c1 + chlorine (ClCl) ⇌ COc1cccc(NC(Cl)c2ccccc2)c1 + hydrogen chloride (Cl)", "type": "chlorination of a saturated carbon", "reaction_enthalpy_kj_per_mol": -135.1}
{"reaction": "COc1cccc(NCc2ccccc2)c1 + chlorine (ClCl) ⇌ COc1cc(Cl)cc(NCc2ccccc2)c1 + hydrogen chloride (Cl)", "type": "chlorination of the aromatic ring", "reaction_enthalpy_kj_per_mol": -123.3}
{"reaction": "COc1cccc(NCc2ccccc2)c1 + nitric acid (O[N+](=O)[O-]) ⇌ COc1ccc([N+](=O)[O-])c(NCc2ccccc2)c1 + water (O)", "type": "nitration of the aromatic ring with nitric acid", "reaction_enthalpy_kj_per_mol": -146.9}
{"reaction": "COc1cccc(NCc2ccccc2)c1 + chlorine (ClCl) ⇌ COc1cccc(NCc2ccccc2Cl)c1 + hydrogen chloride (Cl)", "type": "chlorination of the aromatic ring", "reaction_enthalpy_kj_per_mol": -126.1}
{"reaction": "COc1cccc(NCc2ccccc2)c1 + methane (C) ⇌ CNc1cccc(OC)c1 + toluene (Cc1ccccc1)", "type": "exchange of groups with methane", "reaction_enthalpy_kj_per_mol": 18.1}
{"reaction": "COc1cccc(NCc2ccccc2)c1 + nitric acid (O[N+](=O)[O-]) ⇌ COc1cccc(NCc2ccccc2)c1[N+](=O)[O-] + water (O)", "type": "nitration of the aromatic ring with nitric acid", "reaction_enthalpy_kj_per_mol": -110.9}
{"reaction": "CS(=O)(=O)CNc1cccc(Br)c1 + nitric acid (O[N+](=O)[O-]) ⇌ CS(=O)(=O)CNc1cc(Br)ccc1[N+](=O)[O-] + water (O)", "type": "nitration of the aromatic ring with nitric acid", "reaction_enthalpy_kj_per_mol": -124.5}
{"reaction": "CS(=O)(=O)CNc1cccc(Br)c1 + chlorine (ClCl) ⇌ CS(=O)(=O)CNc1cc(Br)ccc1Cl + hydrogen chloride (Cl)", "type": "chlorination of the aromatic ring", "reaction_enthalpy_kj_per_mol": -118.6}
{"reaction": "CS(=O)(=O)CNc1cccc(Br)c1 + hydrogen chloride (Cl) ⇌ CS(=O)(=O)CNc1cccc(Cl)c1 + hydrogen bromide (Br)", "type": "exchange of bromine for chlorine", "reaction_enthalpy_kj_per_mol": 4.5}
{"reaction": "CS(=O)(=O)CNc1cccc(Br)c1 + chlorine (ClCl) ⇌ CS(=O)(=O)CNc1ccc(Cl)c(Br)c1 + hydrogen chloride (Cl)", "type": "chlorination of the aromatic ring", "reaction_enthalpy_kj_per_mol": -111.3}
{"reaction": "CS(=O)(=O)CNc1cccc(Br)c1 + chlorine (ClCl) ⇌ CS(=O)(=O)C(Cl)Nc1cccc(Br)c1 + hydrogen chloride (Cl)", "type": "chlorination of a saturated carbon", "reaction_enthalpy_kj_per_mol": -112.2}
{"reaction": "CS(=O)(=O)CNc1cccc(Br)c1 + nitric acid (O[N+](=O)[O-]) ⇌ CS(=O)(=O)CNc1cc(Br)cc([N+](=O)[O-])c1 + water (O)", "type": "nitration of the aromatic ring with nitric acid", "reaction_enthalpy_kj_per_mol": -117.7}
{"reaction": "CS(=O)(=O)CNc1cccc(Br)c1 + chlorine (ClCl) ⇌ O=S(=O)(CCl)CNc1cccc(Br)c1 + hydrogen chloride (Cl)", "type": "chlorination of a saturated carbon", "reaction_enthalpy_kj_per_mol": -90.5}
{"reaction": "CS(=O)(=O)CNc1cccc(C#N)c1 + nitric acid (O[N+](=O)[O-]) ⇌ CS(=O)(=O)CNc1cc(C#N)cc([N+](=O)[O-])c1 + water (O)", "type": "nitration of the aromatic ring with nitric acid", "reaction_enthalpy_kj_per_mol": -114.6}
{"reaction": "CS(=O)(=O)CNc1cccc(C#N)c1 + chlorine (ClCl) ⇌ CS(=O)(=O)C(Cl)Nc1cccc(C#N)c1 + hydrogen chloride (Cl)", "type": "chlorination of a saturated carbon", "reaction_enthalpy_kj_per_mol": -115.1}
{"reaction": "CS(=O)(=O)CNc1cccc(C#N)c1 + chlorine (ClCl) ⇌ CS(=O)(=O)CNc1cc(Cl)cc(C#N)c1 + hydrogen chloride (Cl)", "type": "chlorination of the aromatic ring", "reaction_enthalpy_kj_per_mol": -116.8}
{"reaction": "CS(=O)(=O)CNc1cccc(C#N)c1 + water (O) ⇌ CS(=O)(=O)CNc1cccc(C(N)=O)c1", "type": "addition of water to the C≡N bond", "reaction_enthalpy_kj_per_mol": -79.4}
{"reaction": "CS(=O)(=O)CNc1cccc(C#N)c1 + nitric acid (O[N+](=O)[O-]) ⇌ CS(=O)(=O)CNc1cccc(C#N)c1[N+](=O)[O-] + water (O)", "type": "nitration of the aromatic ring with nitric acid", "reaction_enthalpy_kj_per_mol": -99.1}
{"reaction": "CS(=O)(=O)CNc1cccc(C#N)c1 + chlorine (ClCl) ⇌ N#Cc1cccc(NCS(=O)(=O)CCl)c1 + hydrogen chloride (Cl)", "type": "chlorination of a saturated carbon", "reaction_enthalpy_kj_per_mol": -94.1}
{"reaction": "CS(=O)(=O)CNc1cccc(C#N)c1 + chlorine (ClCl) ⇌ CS(=O)(=O)CNc1cc(C#N)ccc1Cl + hydrogen chloride (Cl)", "type": "chlorination of the aromatic ring", "reaction_enthalpy_kj_per_mol": -121.0}
{"reaction": "CS(=O)(=O)CNc1cccc(C#N)c1 + methane (C) ⇌ hydrogen cyanide (C#N) + Cc1cccc(NCS(C)(=O)=O)c1", "type": "exchange of groups with methane", "reaction_enthalpy_kj_per_mol": 33.6}